Proton affinities (computed, isolated molecules, 298.15 K, machine-learned potential, ±2 kJ/mol)

**O=C(NCS)c1cccc(F)c1**

ion formed: atom | proton affinity (kJ/mol)
- [OH+]=C(NCS)c1cccc(F)c1: O | 877.7

**O=C(NCS)c1cccc([N+](=O)[O-])c1**

- O=[N+]([O-])c1cccc(C(=[OH+])NCS)c1: O | 856.8

**O=C(NC[N+](=O)[O-])c1cccc(C2CC2)c1**

- O=[N+]([O-])CNC(=[OH+])c1cccc(C2CC2)c1: O | 866.2

**O=C(NC[N+](=O)[O-])c1cccc(CO)c1**

- O=[N+]([O-])CNC(=[OH+])c1cccc(CO)c1: O | 876.9
- O=C(NC[N+](=O)[O-])c1cccc(C[OH2+])c1: O | 810.3